Electron affinities of radicals (computed, gas phase, 298.15 K, ±1.9 kJ/mol):

radical: anion; electron affinity (kJ/mol)
CC(=O)[CH]C=[N+](C)[O-]: CC(=O)[CH-]C=[N+](C)[O-]; 184
[CH2]C(=O)CC=[N+](C)[O-]: [CH2-]C(=O)CC=[N+](C)[O-]; 207